Computed reaction energies (isolated molecules, 298.15 K, ±0.03 eV)

reaction: type | heat of reaction (eV) | Gibbs energy of reaction (eV) | log10 K
C#CCC1CCC=CC1C(=O)O + Cl (hydrogen chloride) ⇌ C#CCC1CCC(Cl)CC1C(=O)O: addition of hydrogen chloride to the C=C bond | -0.657 | -0.169 | 2.9
C#CCC1CCC=CC1C(=O)O + ClCl (chlorine) ⇌ C#CC(Cl)C1CCC=CC1C(=O)O + Cl (hydrogen chloride): chlorination of a saturated carbon | -1.158 | -1.127 | 19.0
C#CCC1CCC=CC1C(=O)O + Cl (hydrogen chloride) ⇌ C#CCC1CCCC(Cl)C1C(=O)O: addition of hydrogen chloride to the C=C bond | -0.667 | -0.172 | 2.9
C#CCC1CCC=CC1C(=O)O + BrBr (bromine) ⇌ C#CCC1CCC(Br)C(Br)C1C(=O)O: addition of bromine to the C=C bond | -1.300 | -0.769 | 13.0
C#CCC1CCC=CC1C1CC1 + [H][H] (hydrogen) ⇌ C#CCC1CCCCC1C1CC1: hydrogenation of the C=C bond | -1.206 | -0.821 | 13.9
C#CCC1CCC=CC1C1CC1 + BrBr (bromine) ⇌ C#CCC1CCC(Br)C(Br)C1C1CC1: addition of bromine to the C=C bond | -1.255 | -0.738 | 12.5
C#CCC1CCC=CC1C1CC1 + Cl (hydrogen chloride) ⇌ C#CCC1CCC(Cl)CC1C1CC1: addition of hydrogen chloride to the C=C bond | -0.629 | -0.154 | 2.6
C#CCC1CCC=CC1C1CC1 + Cl (hydrogen chloride) ⇌ C#CCC1CCCC(Cl)C1C1CC1: addition of hydrogen chloride to the C=C bond | -0.592 | -0.092 | 1.5
C#CCC1CCC=CC1N + C (methane) ⇌ C#CC (propyne) + CC1CCC=CC1N: exchange of groups with methane | 0.131 | 0.077 | -1.3
C#CCC1CCC=CC1N + Br (hydrogen bromide) ⇌ C#CCC1CCC(Br)CC1N: addition of hydrogen bromide to the C=C bond | -0.798 | -0.319 | 5.4
C#CCC1CCC=CC1N + Cl (hydrogen chloride) ⇌ C#CCC1CCCC(Cl)C1N: addition of hydrogen chloride to the C=C bond | -0.733 | -0.237 | 4.0
C#CCC1CCC=CC1N + ClCl (chlorine) ⇌ C#CC(Cl)C1CCC=CC1N + Cl (hydrogen chloride): chlorination of a saturated carbon | -1.193 | -1.160 | 19.6
C1=CC(C2CO2)C(c2ccncc2)CC1 + O[N+](=O)[O-] (nitric acid) ⇌ O=[N+]([O-])c1cc(C2CCC=CC2C2CO2)ccn1 + O (water): nitration of the aromatic ring with nitric acid | -1.255 | -1.182 | 20.0
C1=CC(C2CO2)C(c2ccncc2)CC1 + [H][H] (hydrogen) ⇌ c1cc(C2CCCCC2C2CO2)ccn1: hydrogenation of the C=C bond | -1.176 | -0.785 | 13.3
C1=CC(C2CO2)C(c2ccncc2)CC1 + ClCl (chlorine) ⇌ Clc1cnccc1C1CCC=CC1C1CO1 + Cl (hydrogen chloride): chlorination of the aromatic ring | -1.249 | -1.211 | 20.5
C1=CC(C2CO2)C(c2ccncc2)CC1 + Br (hydrogen bromide) ⇌ BrC1CCCC(c2ccncc2)C1C1CO1: addition of hydrogen bromide to the C=C bond | -0.773 | -0.270 | 4.6
C1=CC(Cc2ccccc2)CCC1 + ClCl (chlorine) ⇌ ClC1(Cc2ccccc2)C=CCCC1 + Cl (hydrogen chloride): chlorination of a saturated carbon | -1.423 | -1.373 | 23.2
C1=CC(Cc2ccccc2)CCC1 + ClCl (chlorine) ⇌ Clc1ccccc1CC1C=CCCC1 + Cl (hydrogen chloride): chlorination of the aromatic ring | -1.305 | -1.268 | 21.4
C1=CC(Cc2ccccc2)CCC1 + O[N+](=O)[O-] (nitric acid) ⇌ O=[N+]([O-])c1ccccc1CC1C=CCCC1 + O (water): nitration of the aromatic ring with nitric acid | -1.230 | -1.150 | 19.4
C1=CC(Cc2ccccc2)CCC1 + O[N+](=O)[O-] (nitric acid) ⇌ O=[N+]([O-])c1ccc(CC2C=CCCC2)cc1 + O (water): nitration of the aromatic ring with nitric acid | -1.352 | -1.282 | 21.7
C1=CC(c2ccccc2)CCC1 + BrBr (bromine) ⇌ BrC1CCCC(c2ccccc2)C1Br: addition of bromine to the C=C bond | -1.275 | -0.751 | 12.7
C1=CC(c2ccccc2)CCC1 + Cl (hydrogen chloride) ⇌ ClC1CCCC(c2ccccc2)C1: addition of hydrogen chloride to the C=C bond | -0.714 | -0.232 | 3.9
C1=CC(c2ccccc2)CCC1 + [H][H] (hydrogen) ⇌ c1ccc(C2CCCCC2)cc1 (phenylcyclohexane): hydrogenation of the C=C bond | -1.226 | -0.832 | 14.1
C1=CC(c2ccccc2)CCC1 + O[N+](=O)[O-] (nitric acid) ⇌ O=[N+]([O-])c1ccccc1C1C=CCCC1 + O (water): nitration of the aromatic ring with nitric acid | -1.228 | -1.152 | 19.5